Bond strengths, computed (gas phase, 298.15 K, ±0.5 kcal/mol)

C=Cc1cnccc1O:

bond: radicals formed, bond dissociation enthalpy (kcal/mol)
C-C: vinyl radical ([CH]=C) + Oc1[c]cncc1, 116.7
C-O: C=Cc1[c]ccnc1 + hydroxyl radical ([OH]), 111.8
C-H: [CH]=Cc1cnccc1O + hydrogen atom ([H]), 107.5
C-H: C=[C]c1cnccc1O + hydrogen atom ([H]), 101.6
C-H: C=Cc1[c]nccc1O + hydrogen atom ([H]), 107.0
C-H: C=Cc1cn[c]cc1O + hydrogen atom ([H]), 107.9
C-H: C=Cc1cnc[c]c1O + hydrogen atom ([H]), 114.1
O-H: C=Cc1cnccc1[O] + hydrogen atom ([H]), 90.2

COCB(C)C:

C-O: methyl radical ([CH3]) + CB(C)C[O], 79.0
C-O: methoxy radical (C[O]) + [CH2]B(C)C, 77.5
C-B: [CH2]OC + C[B]C, 97.4
C-B: C[B]COC + methyl radical ([CH3]), 104.5
C-H: [CH2]OCB(C)C + hydrogen atom ([H]), 95.8
C-H: CO[CH]B(C)C + hydrogen atom ([H]), 81.3
C-H: [CH2]B(C)COC + hydrogen atom ([H]), 96.5

CCCCC(Cl)S(C)(=O)=O:

C-C: methyl radical ([CH3]) + [CH2]CCC(Cl)S(C)(=O)=O, 89.2
C-C: ethyl radical ([CH2]C) + [CH2]CC(Cl)S(C)(=O)=O, 89.3
C-C: [CH2]CC + [CH2]C(Cl)S(C)(=O)=O, 90.5
C-C: [CH2]CCC + CS(=O)(=O)[CH]Cl, 90.1
C-Cl: CCCC[CH]S(C)(=O)=O + chlorine atom ([Cl]), 82.5
C-S: CCCC[CH]Cl + C[S](=O)=O, 66.6
C-S: CCCCC(Cl)[S](=O)=O + methyl radical ([CH3]), 72.9
C-H: [CH2]CCCC(Cl)S(C)(=O)=O + hydrogen atom ([H]), 102.0
C-H: C[CH]CCC(Cl)S(C)(=O)=O + hydrogen atom ([H]), 98.3
C-H: CC[CH]CC(Cl)S(C)(=O)=O + hydrogen atom ([H]), 99.6
C-H: CCC[CH]C(Cl)S(C)(=O)=O + hydrogen atom ([H]), 98.8
C-H: CCCC[C](Cl)S(C)(=O)=O + hydrogen atom ([H]), 95.8
C-H: [CH2]S(=O)(=O)C(Cl)CCCC + hydrogen atom ([H]), 104.9

NCc1ccc2nc(C(N)=O)[nH]c2c1:

C-N: amino radical ([NH2]) + [CH2]c1ccc2nc(C(N)=O)[nH]c2c1, 72.6
C-C: [CH2]N + NC(=O)c1nc2cc[c]cc2[nH]1, 95.6
C-C: NCc1ccc2n[c][nH]c2c1 + N[C]=O, 109.8
C-N: NCc1ccc2nc([C]=O)[nH]c2c1 + amino radical ([NH2]), 106.0
N-H: [NH]Cc1ccc2nc(C(N)=O)[nH]c2c1 + hydrogen atom ([H]), 99.4
C-H: N[CH]c1ccc2nc(C(N)=O)[nH]c2c1 + hydrogen atom ([H]), 79.4
C-H: NCc1[c]cc2nc(C(N)=O)[nH]c2c1 + hydrogen atom ([H]), 112.6
C-H: NCc1c[c]c2nc(C(N)=O)[nH]c2c1 + hydrogen atom ([H]), 114.3
N-H: [NH]C(=O)c1nc2ccc(CN)cc2[nH]1 + hydrogen atom ([H]), 116.2
N-H: NCc1ccc2c(c1)[N]C(C(N)=O)=N2 + hydrogen atom ([H]), 105.6
C-H: NCc1[c]c2[nH]c(C(N)=O)nc2cc1 + hydrogen atom ([H]), 113.8

COC(=O)c1cccc(OC)c1C(C)C:

C-O: methyl radical ([CH3]) + COc1cccc(C([O])=O)c1C(C)C, 85.6
C-O: methoxy radical (C[O]) + COc1cccc([C]=O)c1C(C)C, 96.7
C-C: CO[C]=O + COc1ccc[c]c1C(C)C, 101.4
C-O: COC(=O)c1ccc[c]c1C(C)C + methoxy radical (C[O]), 98.1
C-O: COC(=O)c1cccc([O])c1C(C)C + methyl radical ([CH3]), 63.3
C-C: COC(=O)c1[c]c(OC)ccc1 + isopropyl radical (C[CH]C), 95.9
C-C: C[CH]c1c(OC)cccc1C(=O)OC + methyl radical ([CH3]), 76.9
C-H: [CH2]OC(=O)c1cccc(OC)c1C(C)C + hydrogen atom ([H]), 99.1
C-H: COC(=O)c1[c]ccc(OC)c1C(C)C + hydrogen atom ([H]), 113.9
C-H: COC(=O)c1c[c]cc(OC)c1C(C)C + hydrogen atom ([H]), 112.9
C-H: COC(=O)c1cc[c]c(OC)c1C(C)C + hydrogen atom ([H]), 111.8
C-H: [CH2]Oc1cccc(C(=O)OC)c1C(C)C + hydrogen atom ([H]), 97.4
C-H: COC(=O)c1cccc(OC)c1[C](C)C + hydrogen atom ([H]), 89.9
C-H: [CH2]C(C)c1c(OC)cccc1C(=O)OC + hydrogen atom ([H]), 100.9

O=CC(c1ccccc1)C(F)(F)F:

C-C: formyl radical ([CH]=O) + FC(F)(F)[CH]c1ccccc1, 69.3
C-C: O=C[CH]C(F)(F)F + phenyl radical ([c]1ccccc1), 96.8
C-C: O=C[CH]c1ccccc1 + F[C](F)F, 78.0
C-F: O=CC([C](F)F)c1ccccc1 + fluorine atom ([F]), 126.5
C-H: O=[C]C(c1ccccc1)C(F)(F)F + hydrogen atom ([H]), 89.9
C-H: O=C[C](c1ccccc1)C(F)(F)F + hydrogen atom ([H]), 86.0
C-H: O=CC(c1[c]cccc1)C(F)(F)F + hydrogen atom ([H]), 113.2
C-H: O=CC(c1c[c]ccc1)C(F)(F)F + hydrogen atom ([H]), 113.2
C-H: O=CC(c1cc[c]cc1)C(F)(F)F + hydrogen atom ([H]), 113.1

COCN(C=O)CS(C)(=O)=O:

C-O: methyl radical ([CH3]) + CS(=O)(=O)CN(C=O)C[O], 85.0
C-O: methoxy radical (C[O]) + [CH2]N(C=O)CS(C)(=O)=O, 84.7
C-N: [CH2]OC + CS(=O)(=O)C[N]C=O, 97.1
C-N: COC[N]CS(C)(=O)=O + formyl radical ([CH]=O), 96.1
C-N: COC[N]C=O + [CH2]S(C)(=O)=O, 98.7
C-S: [CH2]N(C=O)COC + C[S](=O)=O, 66.1
C-S: COCN(C=O)C[S](=O)=O + methyl radical ([CH3]), 72.4
C-H: [CH2]OCN(C=O)CS(C)(=O)=O + hydrogen atom ([H]), 97.6
C-H: CO[CH]N(C=O)CS(C)(=O)=O + hydrogen atom ([H]), 96.8
C-H: COCN([C]=O)CS(C)(=O)=O + hydrogen atom ([H]), 95.6
C-H: COCN([CH]S(C)(=O)=O)C=O + hydrogen atom ([H]), 97.0
C-H: [CH2]S(=O)(=O)CN(C=O)COC + hydrogen atom ([H]), 104.3

CON1CCC(C(C)=O)CC1=O:

C-O: methyl radical ([CH3]) + CC(=O)C1CCN([O])C(=O)C1, 59.4
N-O: methoxy radical (C[O]) + CC(=O)C1CC[N]C(=O)C1, 59.8
C-C: CON1CC[CH]CC1=O + acetyl radical (C[C]=O), 81.7
C-C: CON1CCC([C]=O)CC1=O + methyl radical ([CH3]), 84.9
C-H: [CH2]ON1CCC(C(C)=O)CC1=O + hydrogen atom ([H]), 98.8
C-H: CON1[CH]CC(C(C)=O)CC1=O + hydrogen atom ([H]), 92.3
C-H: CON1C[CH]C(C(C)=O)CC1=O + hydrogen atom ([H]), 100.1
C-H: CON1CC[C](C(C)=O)CC1=O + hydrogen atom ([H]), 89.0
C-H: [CH2]C(=O)C1CCN(OC)C(=O)C1 + hydrogen atom ([H]), 96.1
C-H: CON1CCC(C(C)=O)[CH]C1=O + hydrogen atom ([H]), 94.5